## Conformers of O=C(OCF)c1ccc2c(S)cncc2c1F, calculated (isolated molecules, atoms numbered as in the SMILES, hydrogens last, machine-learned potential, ±0.004 eV)

conformer,shape,energy above the lowest (eV)
1,O1-C2-O3-C4 2°; C2-O3-C4-F5 81°; O1-C2-C6-C7 -11°; C9-C10-S11-H22 -179°,0.000
2,O1-C2-O3-C4 -2°; C2-O3-C4-F5 -83°; O1-C2-C6-C7 6°; C9-C10-S11-H22 57°,0.016
3,O1-C2-O3-C4 5°; C2-O3-C4-F5 84°; O1-C2-C6-C7 -163°; C9-C10-S11-H22 180°,0.027
4,O1-C2-O3-C4 4°; C2-O3-C4-F5 84°; O1-C2-C6-C7 178°; C9-C10-S11-H22 56°,0.046